Tautomeric equilibria, calculated (isolated molecules, 298.15 K, ±0.4 to 0.9 kcal/mol)

tautomer A: tautomer B, ΔH (A to B) (kcal/mol), ΔG (A to B) (kcal/mol)
C#Cc1ccnc(OC(C)=O)c1: C#Cc1ccnc(OC(=C)O)c1, 20.6, 21.8
CC(=O)Nc1coc(C2CC2)n1: C=C(O)Nc1coc(C2CC2)n1, 25.6, 25.9
CC(=O)Nc1coc(C2CC2)n1: CC(O)=Nc1coc(C2CC2)n1, 6.8, 7.7
CC(=O)CCOCOCS: CC(O)=CCOCOCS, 12.6, 13.0
CC(=O)CCOCOCS: C=C(O)CCOCOCS, 15.2, 16.1
CC(C)(C)Cc1ncn[nH]1: CC(C)(C)Cc1nnc[nH]1, 5.9, 5.8
CC(C)(C)Cc1ncn[nH]1: CC(C)(C)C=C1N=CNN1, 37.3, 37.2
CC(C)(C)Cc1ncn[nH]1: CC(C)(C)C=C1NC=NN1, 31.3, 30.8
CC(C)(C)Cc1ncn[nH]1: CC(C)(C)Cc1nc[nH]n1, 0.7, 0.7
CC1(C(=O)OCC(=O)C2CCCC2)CC(S)SC([N+](=O)[O-])C1: CC1(C(=O)OC=C(O)C2CCCC2)CC(=[N+]([O-])O)SC(S)C1, 17.6, 17.6
CC1(C(=O)OCC(=O)C2CCCC2)CC(S)SC([N+](=O)[O-])C1: CC1(C(=O)OCC(=O)C2CCCC2)CC(=[N+]([O-])O)SC(S)C1, 13.6, 12.7
CC1(C(=O)OCC(=O)C2CCCC2)CC(S)SC([N+](=O)[O-])C1: CC1(C(=O)OC=C(O)C2CCCC2)CC(S)SC([N+](=O)[O-])C1, 14.7, 14.1
CC1(C(=O)OCC(=O)C2CCCC2)CC(S)SC([N+](=O)[O-])C1: CC1(C(=O)OCC(O)=C2CCCC2)CC(=[N+]([O-])O)SC(S)C1, 21.1, 20.5
CSCC(=O)Nc1cccc(C2CC2)c1: CSC=C(O)Nc1cccc(C2CC2)c1, 22.7, 22.4
CSCC(=O)Nc1cccc(C2CC2)c1: CSCC(O)=Nc1cccc(C2CC2)c1, 12.7, 12.9
C=CC(C=O)P(C)C: C=CC(=CO)P(C)C, 3.4, 3.8
COc1cccc(C(=O)Nc2cnoc2)c1: COc1cccc(C(O)=Nc2cnoc2)c1, 11.4, 11.3